## Effects of one substituent, calculated (gas phase, 298.15 K, ±2 kJ/mol)

### Bond dissociation enthalpy

| substituent | molecule | product | bond dissociation enthalpy (kJ/mol) |
| --- | --- | --- | --- |
| dimethylamino | CN(C)c1ccc2cccc(C3CC3)c2c1 | CN(C)c1ccc2[c]ccc(C3CC3)c2c1 + [H] | 473 |
| cyclopropyl | c1cc(C2CC2)c2cc(C3CC3)ccc2c1 | [c]1ccc(C2CC2)c2cc(C3CC3)ccc12 + [H] | 473 |
| methoxy | COc1ccc2cccc(C3CC3)c2c1 | COc1ccc2[c]ccc(C3CC3)c2c1 + [H] | 473 |
| tert-butyl | CC(C)(C)c1ccc2cccc(C3CC3)c2c1 | CC(C)(C)c1ccc2[c]ccc(C3CC3)c2c1 + [H] | 473 |
| ethyl | CCc1ccc2cccc(C3CC3)c2c1 | CCc1ccc2[c]ccc(C3CC3)c2c1 + [H] | 473 |
| aminomethyl | NCc1ccc2cccc(C3CC3)c2c1 | NCc1ccc2[c]ccc(C3CC3)c2c1 + [H] | 473 |
| hydroxy | Oc1ccc2cccc(C3CC3)c2c1 | Oc1ccc2[c]ccc(C3CC3)c2c1 + [H] | 473 |
| methylthio | CSc1ccc2cccc(C3CC3)c2c1 | CSc1ccc2[c]ccc(C3CC3)c2c1 + [H] | 474 |
| vinyl | C=Cc1ccc2cccc(C3CC3)c2c1 | C=Cc1ccc2[c]ccc(C3CC3)c2c1 + [H] | 474 |
| mercapto | Sc1ccc2cccc(C3CC3)c2c1 | Sc1ccc2[c]ccc(C3CC3)c2c1 + [H] | 474 |
| fluoro | Fc1ccc2cccc(C3CC3)c2c1 | Fc1ccc2[c]ccc(C3CC3)c2c1 + [H] | 474 |
| ethynyl | C#Cc1ccc2cccc(C3CC3)c2c1 | C#Cc1ccc2[c]ccc(C3CC3)c2c1 + [H] | 474 |
| methoxycarbonyl | COC(=O)c1ccc2cccc(C3CC3)c2c1 | COC(=O)c1ccc2[c]ccc(C3CC3)c2c1 + [H] | 474 |
| acetyl | CC(=O)c1ccc2cccc(C3CC3)c2c1 | CC(=O)c1ccc2[c]ccc(C3CC3)c2c1 + [H] | 475 |
| carbamoyl | NC(=O)c1ccc2cccc(C3CC3)c2c1 | NC(=O)c1ccc2[c]ccc(C3CC3)c2c1 + [H] | 475 |
| formyl | O=Cc1ccc2cccc(C3CC3)c2c1 | O=Cc1ccc2[c]ccc(C3CC3)c2c1 + [H] | 475 |
| trifluoromethyl | FC(F)(F)c1ccc2cccc(C3CC3)c2c1 | FC(F)(F)c1ccc2[c]ccc(C3CC3)c2c1 + [H] | 475 |
| methylsulfonyl | CS(=O)(=O)c1ccc2cccc(C3CC3)c2c1 | CS(=O)(=O)c1ccc2[c]ccc(C3CC3)c2c1 + [H] | 475 |
| cyano | N#Cc1ccc2cccc(C3CC3)c2c1 | N#Cc1ccc2[c]ccc(C3CC3)c2c1 + [H] | 475 |
| nitro | O=[N+]([O-])c1ccc2cccc(C3CC3)c2c1 | O=[N+]([O-])c1ccc2[c]ccc(C3CC3)c2c1 + [H] | 475 |

| substituent | molecule | product | bond dissociation enthalpy (kJ/mol) |
| --- | --- | --- | --- |
| fluoro | O=C(CC(O)CF)OO | O=C(C[C](O)CF)OO + [H] | 388 |
| carbamoyl | NC(=O)CC(O)CC(=O)OO | NC(=O)C[C](O)CC(=O)OO + [H] | 391 |
| methylthio | CSCC(O)CC(=O)OO | CSC[C](O)CC(=O)OO + [H] | 392 |
| cyclopropyl | O=C(CC(O)CC1CC1)OO | O=C(C[C](O)CC1CC1)OO + [H] | 393 |
| H | CC(O)CC(=O)OO | C[C](O)CC(=O)OO + [H] | 393 |
| cyano | N#CCC(O)CC(=O)OO | N#CC[C](O)CC(=O)OO + [H] | 397 |
| chloro | O=C(CC(O)CCl)OO | O=C(C[C](O)CCl)OO + [H] | 397 |
| ethynyl | C#CCC(O)CC(=O)OO | C#CC[C](O)CC(=O)OO + [H] | 398 |

### Oxidation of the C(=O)-H group with hydrogen peroxide with OO

| substituent | molecule | product | reaction enthalpy (kJ/mol) |
| --- | --- | --- | --- |
| aminomethyl | NCCC(CN)CC=O | NCCC(CN)CC(=O)O + O | -375 |
| acetamido | CC(=O)NC(CC=O)CCN | CC(=O)NC(CCN)CC(=O)O + O | -374 |
| amino | NCCC(N)CC=O | NCCC(N)CC(=O)O + O | -374 |
| 4-fluorophenyl | NCCC(CC=O)c1ccc(F)cc1 | NCCC(CC(=O)O)c1ccc(F)cc1 + O | -373 |
| H | NCCCCC=O | NCCCCC(=O)O + O | -371 |
| dihydroxyboryl | NCCC(CC=O)B(O)O | NCCC(CC(=O)O)B(O)O + O | -368 |
| trifluoromethyl | NCCC(CC=O)C(F)(F)F | NCCC(CC(=O)O)C(F)(F)F + O | -365 |